**Calculated tautomeric equilibria (gas phase, 298.15 K, from a machine-learned potential, ±2 kJ/mol)**

| tautomer A | tautomer B | ΔH (A to B) (kJ/mol) | ΔG (A to B) (kJ/mol) | B at equilibrium (%) |
| --- | --- | --- | --- | --- |
| CC(=O)OCN(C)C(O)C=N | CC(=O)OCN(C)C(=O)CN | -83.5 | -87.1 | >99 |
| C=C(O)OCN(C)C(O)C=N | CC(=O)OCN(C)C(=O)CN | -191.1 | -197.1 | >99 |
| C=C(O)OCN(C)C(=O)CN | CC(=O)OCN(C)C(=O)CN | -107.4 | -115.1 | >99 |
| CC(=O)OCN(C)C(O)=CN | CC(=O)OCN(C)C(=O)CN | -77.6 | -81.5 | >99 |
| C=C(O)OCN(C)C(=O)CO | CC(=O)OCN(C)C(=O)CO | -106.4 | -110.4 | >99 |
| C=C(O)OCN(C)C(O)=CO | CC(=O)OCN(C)C(=O)CO | -207.6 | -209.0 | >99 |
| CC(=O)OCN(C)C(O)=CO | CC(=O)OCN(C)C(=O)CO | -100.0 | -99.4 | >99 |
| C=C(O)OCN(C)C(O)C=O | CC(=O)OCN(C)C(=O)CO | -183.8 | -188.9 | >99 |